Reaction enthalpies from bond strengths, computed (gas phase, 298.15 K, bond dissociation enthalpies in kJ/mol, ±3 kJ/mol)

CCCOC(=O)c1cccc(SC)c1 + hydrogen sulfide, S -> CCCS + CSc1cccc(C(=O)O)c1
Broken: C-O in CCCOC(=O)c1cccc(SC)c1 376.7, S-H in hydrogen sulfide, S 380.5
Formed: C-S in CCCS 312.7, O-H in CSc1cccc(C(=O)O)c1 458.4
ΔH = 757.2 - 771.1 = -13.9 kJ/mol